Computed enthalpies of isomers (gas phase, 298.15 K):

C12H21NO2 (±3 kJ/mol)

isomer: relative enthalpy (kJ/mol)
CC(=O)N[C@@]12CCO[C@@H]1[C@H](C(C)C)CC2: 0.0
OCC[C@@H]1O[C@@H]2CCCC[C@@]23NCC[C@@H]13: 68.4

C9H17F3NOPS (±1.1 kJ/mol)

C[P@@](CS)[C@H]1CC[C@H](OC(F)(F)F)CNC1: 0.0
C[P@@](CS)[C@@H]1CC[C@H](OC(F)(F)F)CNC1: 1.4
C[P@@](CS)[C@@H]1CC[C@@H](OC(F)(F)F)CNC1: 1.5
C[P@@](CS)[C@H]1CC[C@@H](OC(F)(F)F)CNC1: 2.5